Enthalpies of isomers, calculated (isolated molecules, 298.15 K)

C6H9NO2 (±0.008 eV):

{"isomer": "N#CCC/C(O)=C/CO", "delta_h_relative_to_the_lowest_isomer_listed_ev": 0.000}
{"isomer": "N#CCC/C(O)=C\\CO", "delta_h_relative_to_the_lowest_isomer_listed_ev": 0.092}

C10H15N5O2S (±0.012 eV):

{"isomer": "O=C(O)[C@H]1CCCCCC[C@@H]1/N=N/c1nnsn1", "delta_h_relative_to_the_lowest_isomer_listed_ev": 0.000}
{"isomer": "O=C(O)[C@H]1CCCCCC[C@H]1/N=N/c1nnsn1", "delta_h_relative_to_the_lowest_isomer_listed_ev": 0.084}

C7H12O2S (±0.02 eV):

{"isomer": "O=C(O)CSCC1CCC1", "delta_h_relative_to_the_lowest_isomer_listed_ev": 0.000}
{"isomer": "CS[C@H]1CO[C@@H](C(C)=O)C1", "delta_h_relative_to_the_lowest_isomer_listed_ev": 0.126}
{"isomer": "CS(=O)(=O)/C=C/CC1CC1", "delta_h_relative_to_the_lowest_isomer_listed_ev": 1.447}
{"isomer": "C=C[C@H](O/C=C/CO)SC", "delta_h_relative_to_the_lowest_isomer_listed_ev": 1.585}
{"isomer": "C=CO[C@H](/C=C/SC)OC", "delta_h_relative_to_the_lowest_isomer_listed_ev": 1.717}

C9H13F3O2 (±0.01 eV):

{"isomer": "FC(F)(F)O[C@@H]1CC[C@H]([C@H]2CO2)CC1", "delta_h_relative_to_the_lowest_isomer_listed_ev": 0.000}
{"isomer": "FC(F)(F)O[C@@H]1CC[C@@H]([C@H]2CO2)CC1", "delta_h_relative_to_the_lowest_isomer_listed_ev": 0.056}